Calculated conformers (gas phase, atoms numbered as in the SMILES, hydrogens last, machine-learned potential, ±0.1 kcal/mol)

**C/N=C(\CCC#N)OC(F)(F)F**

| conformer | shape | ΔE (kcal/mol) |
| --- | --- | --- |
| 1 | N2-C3-C4-C5 -101°; C3-C4-C5-C6 66°; N2-C3-O8-C9 3°; C3-O8-C9-F10 179° | 0.00 |
| 2 | N2-C3-C4-C5 109°; C3-C4-C5-C6 -66°; N2-C3-O8-C9 -2°; C3-O8-C9-F10 63° | 0.43 |
| 3 | N2-C3-C4-C5 113°; C3-C4-C5-C6 -179°; N2-C3-O8-C9 0°; C3-O8-C9-F10 -180° | 0.58 |
| 4 | N2-C3-C4-C5 79°; C3-C4-C5-C6 63°; N2-C3-O8-C9 -4°; C3-O8-C9-F10 -178° | 1.99 |

**C/N=C(\CCC#N)Oc1ccccc1**

| conformer | shape | ΔE (kcal/mol) |
| --- | --- | --- |
| 1 | N2-C3-C4-C5 116°; C3-C4-C5-C6 -59°; N2-C3-O8-C9 -7°; C3-O8-C9-C10 -72° | 0.00 |
| 2 | N2-C3-C4-C5 118°; C3-C4-C5-C6 -179°; N2-C3-O8-C9 0°; C3-O8-C9-C10 94° | 0.58 |
| 3 | N2-C3-C4-C5 -112°; C3-C4-C5-C6 -180°; N2-C3-O8-C9 2°; C3-O8-C9-C10 97° | 0.79 |
| 4 | N2-C3-C4-C5 176°; C3-C4-C5-C6 -179°; N2-C3-O8-C9 0°; C3-O8-C9-C10 -98° | 0.80 |
| 5 | N2-C3-C4-C5 86°; C3-C4-C5-C6 58°; N2-C3-O8-C9 -8°; C3-O8-C9-C10 73° | 1.50 |

**C/N=C(\CCC#N)S(C)(=O)=O**

| conformer | shape | ΔE (kcal/mol) |
| --- | --- | --- |
| 1 | N2-C3-C4-C5 -94°; C3-C4-C5-C6 62°; N2-C3-S8-C9 7° | 0.00 |
| 2 | N2-C3-C4-C5 102°; C3-C4-C5-C6 -64°; N2-C3-S8-C9 -4° | 0.69 |
| 3 | N2-C3-C4-C5 86°; C3-C4-C5-C6 -177°; N2-C3-S8-C9 -3° | 1.41 |

**C/N=C(/CCC#N)c1ccco1**

| conformer | shape | ΔE (kcal/mol) |
| --- | --- | --- |
| 1 | N2-C3-C4-C5 -1°; C3-C4-C5-C6 -178°; N2-C3-C8-C9 8° | 0.00 |
| 2 | N2-C3-C4-C5 104°; C3-C4-C5-C6 179°; N2-C3-C8-C9 -9° | 1.24 |
| 3 | N2-C3-C4-C5 86°; C3-C4-C5-C6 64°; N2-C3-C8-C9 -13° | 1.35 |
| 4 | N2-C3-C4-C5 -68°; C3-C4-C5-C6 -69°; N2-C3-C8-C9 157° | 2.28 |
| 5 | N2-C3-C4-C5 98°; C3-C4-C5-C6 177°; N2-C3-C8-C9 170° | 2.33 |

**C/N=C(\CCC#N)c1ccco1**

| conformer | shape | ΔE (kcal/mol) |
| --- | --- | --- |
| 1 | N2-C3-C4-C5 106°; C3-C4-C5-C6 -64°; N2-C3-C8-C9 -4° | 0.00 |
| 2 | N2-C3-C4-C5 99°; C3-C4-C5-C6 -180°; N2-C3-C8-C9 -1° | 0.08 |
| 3 | N2-C3-C4-C5 88°; C3-C4-C5-C6 63°; N2-C3-C8-C9 -10° | 1.42 |
| 4 | N2-C3-C4-C5 -95°; C3-C4-C5-C6 -178°; N2-C3-C8-C9 -176° | 1.55 |
| 5 | N2-C3-C4-C5 104°; C3-C4-C5-C6 -66°; N2-C3-C8-C9 173° | 2.06 |

**C/N=C(\CCC#N)c1cccs1**

| conformer | shape | ΔE (kcal/mol) |
| --- | --- | --- |
| 1 | N2-C3-C4-C5 96°; C3-C4-C5-C6 179°; N2-C3-C8-C9 178° | 0.00 |
| 2 | N2-C3-C4-C5 104°; C3-C4-C5-C6 -65°; N2-C3-C8-C9 174° | 0.27 |
| 3 | N2-C3-C4-C5 86°; C3-C4-C5-C6 74°; N2-C3-C8-C9 -179° | 1.35 |
| 4 | N2-C3-C4-C5 95°; C3-C4-C5-C6 179°; N2-C3-C8-C9 -7° | 1.52 |